Vibrations (computed, gas phase, harmonic)

C=C/C=C(/C(=O)[S@](C)=O)[N+](=O)[O-], C6H7NO4S:

Vibrational wavenumbers, cm⁻¹: 24, 34, 52, 104, 114, 157, 174, 201, 212, 245, 277, 324, 349, 360, 373, 473, 541, 602, 657, 687, 694, 737, 856, 910, 957, 961, 976, 982, 985, 1020, 1110, 1176, 1247, 1327, 1331, 1338, 1405, 1459, 1462, 1472, 1600, 1637, 1676, 1732, 3054, 3155, 3163, 3177, 3184, 3194, 3255
Zero-point energy: 3.546 eV
Entropy at 298.15 K (vibrations below 60 cm^-1 counted as 60): 477.9 J/(mol K)
Rotational constants (GHz): 1.087, 0.634, 0.443

C=C/C=C(\C(=O)[S@](C)=O)[N+](=O)[O-], C6H7NO4S:

Vibrational wavenumbers, cm⁻¹: 34, 76, 90, 116, 129, 155, 169, 204, 209, 225, 274, 325, 343, 380, 388, 462, 517, 574, 660, 686, 723, 754, 801, 941, 953, 959, 971, 976, 1002, 1024, 1086, 1135, 1222, 1324, 1328, 1345, 1382, 1458, 1464, 1473, 1596, 1644, 1690, 1762, 3055, 3155, 3161, 3176, 3181, 3197, 3254
Zero-point energy: 3.547 eV
Entropy at 298.15 K (vibrations below 60 cm^-1 counted as 60): 470.9 J/(mol K)
Rotational constants (GHz): 1.171, 0.640, 0.505

O=C(NOc1ccccc1)Nc1ccc(F)cc1, C13H11FN2O2:

Vibrational wavenumbers, cm⁻¹: 16, 24, 26, 54, 89, 121, 175, 184, 258, 291, 315, 360, 381, 417, 423, 428, 445, 509, 518, 554, 562, 581, 619, 640, 672, 702, 704, 716, 766, 792, 819, 823, 828, 842, 856, 888, 915, 946, 982, 984, 1002, 1015, 1019, 1033, 1042, 1088, 1101, 1122, 1171, 1179, 1179, 1232, 1252, 1273, 1290, 1322, 1330, 1345, 1349, 1428, 1447, 1492, 1524, 1554, 1588, 1644, 1649, 1656, 1668, 1781, 3177, 3188, 3195, 3205, 3214, 3215, 3219, 3235, 3254, 3558, 3625
Zero-point energy: 6.018 eV
Entropy at 298.15 K (vibrations below 60 cm^-1 counted as 60): 516.5 J/(mol K)
Rotational constants (GHz): 0.869, 0.181, 0.162

C=CCC(=O)C(=O)C#N, C6H5NO2:

Vibrational wavenumbers, cm⁻¹: 33, 61, 76, 139, 189, 244, 263, 374, 420, 463, 501, 573, 669, 682, 812, 915, 954, 959, 1002, 1020, 1120, 1220, 1285, 1323, 1326, 1454, 1474, 1687, 1756, 1777, 2270, 3076, 3140, 3151, 3171, 3247
Zero-point energy: 2.655 eV
Entropy at 298.15 K (vibrations below 60 cm^-1 counted as 60): 402.8 J/(mol K)
Rotational constants (GHz): 2.894, 1.103, 0.926

O=Cc1cccc(C(=O)OCCO)c1, C10H10O4:

Vibrational wavenumbers, cm⁻¹: 32, 43, 76, 96, 104, 181, 185, 212, 234, 290, 304, 385, 426, 434, 477, 500, 524, 543, 655, 692, 710, 766, 803, 832, 837, 912, 940, 960, 969, 1016, 1016, 1026, 1044, 1101, 1107, 1134, 1142, 1182, 1223, 1255, 1311, 1318, 1330, 1350, 1395, 1407, 1415, 1470, 1476, 1490, 1507, 1521, 1634, 1656, 1758, 1759, 2944, 3006, 3077, 3092, 3148, 3191, 3197, 3210, 3223, 3757
Zero-point energy: 5.084 eV
Entropy at 298.15 K (vibrations below 60 cm^-1 counted as 60): 474.2 J/(mol K)
Rotational constants (GHz): 1.796, 0.309, 0.271